Computed enthalpies of isomers (gas phase, 298.15 K, from a machine-learned potential, ±0.3 kcal/mol)

C13H18O

isomer: relative enthalpy (kcal/mol)
- CC(C)(C)/C(=C/c1ccco1)C1CC1: 0.0
- CC(C)(C)/C(=C\c1ccco1)C1CC1: 2.5

C10H6ClN7O4

- CO/C(=N/[C@@H](C(=O)O)c1nc(Cl)nnc1C#N)c1ncon1: 0.0
- CO/C(=N\[C@@H](C(=O)O)c1nc(Cl)nnc1C#N)c1ncon1: 4.3

C5H10N2O6S3

- CS(=O)(=O)[C@@H]1CC[C@]([N+](=O)[O-])(S(N)(=O)=O)S1: 0.0
- CS(=O)(=O)[C@@H]1CC[C@@]([N+](=O)[O-])(S(N)(=O)=O)S1: 0.0